## Calculated electron affinities of radicals (gas phase, 298.15 K, machine-learned potential, ±1.8 kJ/mol)

radical,anion,electron affinity (kJ/mol)
N#C[CH]C(N)CF,N#C[CH-]C(N)CF,183
N#CCC([NH])CF,N#CCC([NH-])CF,168
C[Si](C)(C)CC#C[O],C[Si](C)(C)CC#C[O-],199
CC#CC1=CN=N[N]1,CC#Cc1cnn[n-]1,327
CC([O])(O)CCl,CC([O-])(O)CCl,274
[C]#CC=NC(C)=O,[C-]#CC=NC(C)=O,383
C#CC=NC([CH2])=O,C#CC=NC([CH2-])=O,227
Cc1ncccc1[N]O,Cc1ncccc1[N-]O,153
Cc1ncccc1N[O],Cc1ncccc1N[O-],126
CNC(=O)[N][SiH3],CNC(=O)[N-][SiH3],296
CC(C)(C=O)C[NH],CC(C)(C=O)C[NH-],121
COCC(F)[N]C(C)=O,COCC(F)[N-]C(C)=O,300
[CH2]C(=O)NC(F)COC,[CH2-]C(=O)NC(F)COC,175
CC[N]C(=S)NBr,CC[N-]C(=S)NBr,316
CCNC(=S)[N]Br,CCNC(=S)[N-]Br,296
[NH]C1CCC(F)C1,[NH-]C1CCC(F)C1,97